Calculated geometry (isolated molecules, Å, at the energy minimum)

30
C9H18N2O
N -1.008 -2.636 0.444
H 1.103 1.958 1.969
H -1.843 -3.113 0.745
H -0.409 -2.907 2.485
H 0.905 -2.975 1.306
H 1.213 -0.401 -1.431
H 2.307 -0.759 1.710
C -1.315 -1.308 -0.138
H -2.169 -0.812 0.337
N 1.096 -1.020 -0.639
C -0.031 -2.473 1.559
H -1.590 2.243 -1.174
H 0.429 2.109 -3.472
C 0.092 0.959 0.315
H 2.168 1.346 0.711
C 0.165 -0.972 1.633
C 1.422 -0.228 2.053
H -1.231 2.704 -3.596
H -1.515 -1.407 -1.205
C -0.028 -0.557 0.171
C 1.277 1.121 1.294
H -0.685 -0.549 2.182
H -0.044 3.579 -2.617
H 0.915 -1.954 -0.984
H -1.102 0.772 -2.025
O 0.365 1.667 -0.874
H -0.836 1.343 0.757
C -0.766 1.770 -1.721
H 1.495 -0.091 3.130
C -0.379 2.591 -2.926
SMILES: CCO[C@@H]1CC[C@@H]2CNC[C@]21N

27
C9H10ClN3O3S
O 1.617 1.725 1.173
H 0.088 -1.949 2.903
H 0.369 -4.022 1.614
N 0.892 -0.399 0.816
C 1.068 -2.153 2.472
N 0.189 1.407 -0.559
Cl 2.215 -1.659 -1.146
H 1.664 -0.076 2.705
O -1.783 0.284 -0.224
S -2.386 3.669 -3.592
C 0.922 -3.133 1.328
H 2.716 -1.015 1.648
C 0.640 -1.367 -0.203
C 0.950 0.936 0.540
H 1.705 -2.580 3.246
C 1.679 -0.863 1.958
N -3.660 2.957 -2.832
H -0.138 3.049 -2.864
H -0.046 -0.999 -0.947
H 0.501 2.333 -0.803
C -1.161 1.165 -0.776
H 1.898 -3.428 0.935
C -3.208 2.137 -1.908
C -1.795 2.062 -1.769
H -3.903 1.572 -1.306
O 0.157 -2.546 0.272
C -1.190 2.892 -2.681
SMILES: O=C(NC(=O)N1CCCO[C@@H]1Cl)c1cnsc1

19
C8H10S
C -0.434 -3.288 -1.184
H -1.414 -3.222 -1.648
H -3.109 2.237 2.216
H 0.195 -3.950 -1.774
C 0.573 1.291 -0.343
H 2.045 0.071 0.777
C -0.592 0.497 0.141
C 1.962 0.906 0.098
H 1.694 3.112 0.251
H -0.518 -3.683 -0.175
C -0.749 -0.803 -0.183
H 0.983 2.168 1.639
C -1.579 1.148 0.941
H -1.614 -1.353 0.163
S 0.381 -1.680 -1.173
C -2.389 1.733 1.621
H 2.761 0.992 -0.623
H 0.479 1.658 -1.358
C 1.326 2.165 0.615
SMILES: C#C/C(=C/SC)C1CC1

31
C12H16O3
H 1.619 -0.805 -2.312
O -2.101 -2.089 0.499
C -2.870 0.098 -0.269
C 1.609 -1.186 -1.292
C -1.909 1.056 0.411
H 2.094 2.816 2.285
C 0.285 -1.905 -1.033
C 1.551 1.266 -0.685
H -0.334 0.782 1.555
H 0.203 -2.800 -1.658
H 1.451 3.315 -0.055
H -1.217 1.468 -0.323
C 1.654 2.296 0.246
H -2.878 -1.773 -1.324
H -1.700 -1.544 1.187
C 1.804 -0.055 -0.318
O -1.175 0.339 1.408
C 2.013 2.018 1.561
H 2.425 -1.903 -1.193
H 2.573 0.478 2.952
C 2.283 0.703 1.936
O -0.851 -0.202 -2.255
H -3.247 0.578 -1.171
H 1.252 1.481 -1.702
H 0.213 -2.244 -0.002
H 2.382 -1.342 1.300
C -0.907 -1.036 -1.374
C 2.178 -0.321 1.001
C -2.225 -1.245 -0.625
H -3.718 -0.124 0.378
H -2.459 1.880 0.870
SMILES: O=C(CCc1ccccc1)[C@@H](O)CCO